## Computed heats of reaction (gas phase, 298.15 K, from a machine-learned potential, ±3 kJ/mol)

reaction,ΔH (kJ/mol),Gibbs energy of reaction (kJ/mol)
Cc1ccc(-n2ccnn2)cc1 + O[N+](=O)[O-] (nitric acid) -> Cc1ccc(-n2cc([N+](=O)[O-])nn2)cc1 + O (water),-102,-97
ClCn1ccnn1 + ClCl (chlorine) -> ClCn1cc(Cl)nn1 + Cl (hydrogen chloride),-107,-105
Clc1ccc(-c2cnn[nH]2)cc1 + ClCl (chlorine) -> Clc1ccc(-c2cnn[nH]2)c(Cl)c1 + Cl (hydrogen chloride),-116,-113
FC(F)(F)c1ccc(-c2cnn[nH]2)cc1 + O[N+](=O)[O-] (nitric acid) -> O=[N+]([O-])c1cc(C(F)(F)F)ccc1-c1cnn[nH]1 + O (water),-101,-93
FCn1ccnn1 + ClCl (chlorine) -> FCn1cc(Cl)nn1 + Cl (hydrogen chloride),-107,-105
Fc1ccc(-c2cnn[nH]2)cc1 + O[N+](=O)[O-] (nitric acid) -> O=[N+]([O-])c1cc(F)ccc1-c1cnn[nH]1 + O (water),-103,-96